## Computed proton affinities (isolated molecules, 298.15 K, machine-learned potential, ±2 kJ/mol)

### CCc1cscc1O

ion formed: atom, proton affinity (kJ/mol)
CCc1cscc1[OH2+]: O, 743.7

### CC(=O)NCOC(=O)C(O)C(C)C

CC(=[OH+])NCOC(=O)C(O)C(C)C: O, 892.9

### ClN1CCN(Br)CC1

ClN1CC[NH+](Br)CC1: N, 879.0
Cl[NH+]1CCN(Br)CC1: N, 868.9

### NC(=O)CNCCc1ccccc1

NC(=O)C[NH2+]CCc1ccccc1: N, 965.2
NC(=[OH+])CNCCc1ccccc1: O, 925.1

### O=C(Oc1ccccc1)C1CCCC2NCCC2CC1

O=C(Oc1ccccc1)C1CCCC2[NH2+]CCC2CC1: N, 977.5
[OH+]=C(Oc1ccccc1)C1CCCC2NCCC2CC1: O, 865.4

### COC(=O)c1cccs1

COC(=[OH+])c1cccs1: O, 847.0
C[OH+]C(=O)c1cccs1: O, 756.7

### NC(=O)c1ccncc1[N+](=O)[O-]

NC(=O)c1cc[nH+]cc1[N+](=O)[O-]: N, 872.2
NC(=[OH+])c1ccncc1[N+](=O)[O-]: O, 853.0

### O=C(O)CC1NC(=O)NC1=O

O=C(O)CC1NC(=O)NC1=[OH+]: O, 855.6
O=C(O)CC1NC(=[OH+])NC1=O: O, 841.3

### NCc1cccc(C(F)F)c1

[NH3+]Cc1cccc(C(F)F)c1: N, 911.5

### CSC1CC1CF

C[SH+]C1CC1CF: S, 842.8

### N#CC1CSCS1

[NH+]#CC1CSCS1: N, 800.7
N#CC1C[SH+]CS1: S, 790.5
N#CC1CSC[SH+]1: S, 768.4